# Tautomeric equilibria, calculated (gas phase, 298.15 K, ±1.9 kJ/mol)

tautomer A: tautomer B, ΔH (A to B) (kJ/mol), ΔG (A to B) (kJ/mol)
- C#CC(O)(C[N+](=O)[O-])OC: C#CC(O)(C=[N+]([O-])O)OC, 61, 60